## Reaction enthalpies from bond strengths, calculated (isolated molecules, 298.15 K, bond dissociation enthalpies in kJ/mol, machine-learned potential, ±1.9 kJ/mol)

O=CCC1CCC1 + Br (hydrogen bromide) → BrC1CCC1 (bromocyclobutane) + CC=O (acetaldehyde): ΔH 10.9 kJ/mol
  broken: C-C in O=CCC1CCC1 350.4, Br-H in Br (hydrogen bromide) 364.7
  formed: C-Br in BrC1CCC1 (bromocyclobutane) 305.6, C-H in CC=O (acetaldehyde) 398.6